## Isomers (calculated, gas phase, 298.15 K, ±0.5 kcal/mol)

### C7H11ClO2

isomer: relative enthalpy (kcal/mol)
CC(C)/C(O)=C/C(=O)CCl: 7.0
C=CCC[C@H](Cl)CC(=O)O: 4.6
CC(C)C(=O)CCC(=O)Cl: 0.0

### C11H14N2O3

CC(C)/C(Cc1ccc([N+](=O)[O-])cc1)=N\O: 0.4
CC(C)/C(Cc1ccc([N+](=O)[O-])cc1)=N/O: 0.0

### C4H5F2N3O

CN(c1nnco1)C(F)F: 15.7
FC(F)NCc1nnco1: 13.8
OCc1nncn1C(F)F: 12.0
COc1n[nH]c(C(F)F)n1: 9.9
O[C@H](c1ncn[nH]1)C(F)F: 0.0